Calculated positions (Å), relaxed molecules. Atoms in the order of the SMILES, hydrogens last

| atom | x (Å) | y (Å) | z (Å) |
| --- | --- | --- | --- |
| C1 | 3.781 | -0.844 | -3.908 |
| N2 | 2.849 | -1.524 | -3.032 |
| C3 | 1.992 | -2.480 | -3.693 |
| C4 | 2.287 | -0.755 | -2.038 |
| C5 | 1.066 | -0.904 | -1.477 |
| C6 | 0.641 | -0.086 | -0.371 |
| C7 | -0.552 | -0.200 | 0.255 |
| C8 | -0.957 | 0.633 | 1.356 |
| C9 | -2.137 | 0.509 | 1.999 |
| C10 | -2.586 | 1.323 | 3.107 |
| C11 | -3.752 | 1.171 | 3.819 |
| C12 | -3.906 | 2.127 | 4.857 |
| C13 | -2.857 | 2.999 | 4.919 |
| S14 | -1.679 | 2.660 | 3.719 |
| H15 | 4.431 | -0.203 | -3.315 |
| H16 | 3.272 | -0.225 | -4.657 |
| H17 | 4.398 | -1.576 | -4.425 |
| H18 | 2.587 | -3.065 | -4.389 |
| H19 | 1.555 | -3.155 | -2.959 |
| H20 | 1.178 | -1.993 | -4.245 |
| H21 | 2.944 | 0.023 | -1.664 |
| H22 | 0.379 | -1.657 | -1.842 |
| H23 | 1.335 | 0.674 | -0.022 |
| H24 | -1.252 | -0.959 | -0.081 |
| H25 | -0.257 | 1.399 | 1.676 |
| H26 | -2.829 | -0.264 | 1.682 |
| H27 | -4.466 | 0.391 | 3.599 |
| H28 | -4.752 | 2.169 | 5.524 |
| H29 | -2.711 | 3.819 | 5.599 |

Bonds of each atom but hydrogen, with their lengths:
C1: N2 1.449, H15 1.089, H16 1.097, H17 1.088
N2: C1 1.449, C3 1.444, C4 1.377
C3: N2 1.444, H18 1.087, H19 1.089, H20 1.097
C4: N2 1.377, C5 1.352, H21 1.085
C5: C4 1.352, C6 1.440, H22 1.083
C6: C5 1.440, C7 1.352, H23 1.087
C7: C6 1.352, C8 1.439, H24 1.086
C8: C7 1.439, C9 1.350, H25 1.086
C9: C8 1.350, C10 1.446, H26 1.085
C10: C9 1.446, C11 1.375, S14 1.728
C11: C10 1.375, C12 1.420, H27 1.080
C12: C11 1.420, C13 1.366, H28 1.078
C13: C12 1.366, S14 1.715, H29 1.075
S14: C10 1.728, C13 1.715

Double bonds: C4=C5, C6=C7, C8=C9
Aromatic bonds: C10:C11, C10:S14, C11:C12, C12:C13, C13:S14

SMILES: CN(C)/C=C/C=C/C=C/c1cccs1

| atom | x (Å) | y (Å) | z (Å) |
| --- | --- | --- | --- |
| C1 | -1.512 | 2.243 | 0.636 |
| C2 | -1.126 | 0.996 | 0.370 |
| C3 | 0.191 | 0.659 | -0.242 |
| N4 | 0.756 | -0.566 | 0.261 |
| C5 | 1.092 | -0.613 | 1.604 |
| C6 | 2.032 | -1.395 | 2.140 |
| Cl7 | 3.009 | -2.429 | 1.163 |
| S8 | 0.038 | 0.448 | -2.070 |
| C9 | -1.248 | -0.806 | -2.079 |
| O10 | 1.290 | -0.245 | -2.469 |
| H11 | -0.861 | 3.086 | 0.447 |
| H12 | -2.489 | 2.450 | 1.048 |
| H13 | -1.779 | 0.156 | 0.575 |
| H14 | 0.874 | 1.515 | -0.169 |
| H15 | 1.462 | -0.942 | -0.365 |
| H16 | 0.503 | 0.010 | 2.262 |
| H17 | 2.222 | -1.441 | 3.198 |
| H18 | -0.965 | -1.613 | -1.407 |
| H19 | -1.294 | -1.159 | -3.106 |
| H20 | -2.197 | -0.358 | -1.795 |

Bonds of each atom but hydrogen, with their lengths:
C1: C2 1.332, H11 1.082, H12 1.080
C2: C1 1.332, C3 1.491, H13 1.084
C3: C2 1.491, N4 1.440, S8 1.846, H14 1.098
N4: C3 1.440, C5 1.385, H15 1.016
C5: N4 1.385, C6 1.335, H16 1.081
C6: C5 1.335, Cl7 1.726, H17 1.076
Cl7: C6 1.726
S8: C3 1.846, C9 1.796, O10 1.486
C9: S8 1.796, H18 1.088, H19 1.087, H20 1.087
O10: S8 1.486

Double bonds: C1=C2, C5=C6, S8=O10

SMILES: C=C[C@@H](N/C=C\Cl)[S@](C)=O

| atom | x (Å) | y (Å) | z (Å) |
| --- | --- | --- | --- |
| Cl1 | -3.090 | -1.258 | 1.091 |
| C2 | -2.967 | 0.119 | -0.037 |
| C3 | -1.514 | 0.445 | -0.320 |
| Cl4 | -1.534 | 1.690 | -1.622 |
| C5 | -0.757 | 0.964 | 0.885 |
| C6 | 0.716 | 1.261 | 0.597 |
| C7 | 1.444 | 0.071 | 0.092 |
| C8 | 2.021 | -0.237 | -1.097 |
| C9 | 2.518 | -1.576 | -0.974 |
| C10 | 2.199 | -1.979 | 0.278 |
| O11 | 1.541 | -0.990 | 0.945 |
| H12 | -3.482 | -0.168 | -0.947 |
| H13 | -3.472 | 0.966 | 0.421 |
| H14 | -1.012 | -0.419 | -0.751 |
| H15 | -0.827 | 0.205 | 1.664 |
| H16 | -1.251 | 1.866 | 1.254 |
| H17 | 0.800 | 2.050 | -0.148 |
| H18 | 1.187 | 1.620 | 1.514 |
| H19 | 2.081 | 0.412 | -1.952 |
| H20 | 3.040 | -2.155 | -1.715 |
| H21 | 2.361 | -2.888 | 0.826 |

Bonds of each atom but hydrogen, with their lengths:
Cl1: C2 1.784
C2: Cl1 1.784, C3 1.516, H12 1.084, H13 1.087
C3: C2 1.516, Cl4 1.802, C5 1.515, H14 1.088
Cl4: C3 1.802
C5: C3 1.515, C6 1.530, H15 1.090, H16 1.093
C6: C5 1.530, C7 1.484, H17 1.088, H18 1.092
C7: C6 1.484, C8 1.357, O11 1.365
C8: C7 1.357, C9 1.434, H19 1.075
C9: C8 1.434, C10 1.353, H20 1.076
C10: C9 1.353, O11 1.362, H21 1.074
O11: C7 1.365, C10 1.362

Aromatic bonds: C7:C8, C7:O11, C8:C9, C9:C10, C10:O11

SMILES: ClC[C@@H](Cl)CCc1ccco1

| atom | x (Å) | y (Å) | z (Å) |
| --- | --- | --- | --- |
| C1 | -1.083 | 2.042 | 1.311 |
| S2 | 0.330 | 2.567 | 0.402 |
| O3 | 0.084 | 2.322 | -0.995 |
| O4 | 0.690 | 3.884 | 0.841 |
| C5 | 1.674 | 1.495 | 0.950 |
| S6 | 1.909 | 0.027 | -0.038 |
| C7 | 0.721 | -1.049 | 0.769 |
| O8 | 0.211 | -0.765 | 1.821 |
| C9 | 0.485 | -2.338 | 0.018 |
| C10 | 0.067 | -2.151 | -1.442 |
| C11 | -1.290 | -1.480 | -1.586 |
| O12 | -1.364 | -0.233 | -0.921 |
| H13 | -1.336 | 1.024 | 1.030 |
| H14 | -1.872 | 2.733 | 1.019 |
| H15 | -0.870 | 2.131 | 2.372 |
| H16 | 2.564 | 2.115 | 0.858 |
| H17 | 1.505 | 1.234 | 1.992 |
| H18 | -0.270 | -2.889 | 0.577 |
| H19 | 1.417 | -2.907 | 0.059 |
| H20 | 0.823 | -1.577 | -1.977 |
| H21 | 0.020 | -3.133 | -1.917 |
| H22 | -2.056 | -2.103 | -1.127 |
| H23 | -1.538 | -1.374 | -2.645 |
| H24 | -0.820 | 0.426 | -1.369 |

Bonds of each atom but hydrogen, with their lengths:
C1: S2 1.760, H13 1.086, H14 1.089, H15 1.086
S2: C1 1.760, O3 1.439, O4 1.434, C5 1.804
O3: S2 1.439
O4: S2 1.434
C5: S2 1.804, S6 1.785, H16 1.089, H17 1.087
S6: C5 1.785, C7 1.795
C7: S6 1.795, O8 1.203, C9 1.510
O8: C7 1.203
C9: C7 1.510, C10 1.530, H18 1.089, H19 1.093
C10: C9 1.530, C11 1.521, H20 1.090, H21 1.092
C11: C10 1.521, O12 1.415, H22 1.089, H23 1.093
O12: C11 1.415, H24 0.965

Double bonds: S2=O3, S2=O4, C7=O8

SMILES: CS(=O)(=O)CSC(=O)CCCO

| atom | x (Å) | y (Å) | z (Å) |
| --- | --- | --- | --- |
| C1 | 1.901 | 2.841 | 1.277 |
| O2 | 0.832 | 2.440 | 0.451 |
| C3 | 1.206 | 1.378 | -0.396 |
| C4 | 0.020 | 0.970 | -1.252 |
| C5 | 0.446 | -0.191 | -2.140 |
| C6 | -0.502 | -0.521 | -3.257 |
| O7 | -1.492 | 0.111 | -3.534 |
| C8 | -1.226 | 0.647 | -0.405 |
| C9 | -1.055 | -0.534 | 0.510 |
| C10 | -1.471 | -1.808 | 0.118 |
| C11 | -1.288 | -2.910 | 0.947 |
| C12 | -0.685 | -2.752 | 2.191 |
| C13 | -0.276 | -1.487 | 2.599 |
| C14 | -0.460 | -0.390 | 1.766 |
| H15 | 1.541 | 3.649 | 1.906 |
| H16 | 2.243 | 2.014 | 1.907 |
| H17 | 2.748 | 3.198 | 0.682 |
| H18 | 2.038 | 1.689 | -1.041 |
| H19 | 1.552 | 0.525 | 0.205 |
| H20 | -0.242 | 1.815 | -1.891 |
| H21 | 1.412 | 0.015 | -2.615 |
| H22 | 0.600 | -1.104 | -1.555 |
| H23 | -0.228 | -1.412 | -3.852 |
| H24 | -2.058 | 0.468 | -1.084 |
| H25 | -1.462 | 1.533 | 0.182 |
| H26 | -1.958 | -1.933 | -0.841 |
| H27 | -1.622 | -3.886 | 0.627 |
| H28 | -0.546 | -3.605 | 2.840 |
| H29 | 0.182 | -1.354 | 3.570 |
| H30 | -0.153 | 0.597 | 2.089 |

Bonds of each atom but hydrogen, with their lengths:
C1: O2 1.409, H15 1.085, H16 1.094, H17 1.095
O2: C1 1.409, C3 1.409
C3: O2 1.409, C4 1.518, H18 1.098, H19 1.099
C4: C3 1.518, C5 1.522, C8 1.541, H20 1.091
C5: C4 1.522, C6 1.502, H21 1.096, H22 1.095
C6: C5 1.502, O7 1.207, H23 1.106
O7: C6 1.207
C8: C4 1.541, C9 1.504, H24 1.089, H25 1.089
C9: C8 1.504, C10 1.396, C14 1.397
C10: C9 1.396, C11 1.391, H26 1.083
C11: C10 1.391, C12 1.391, H27 1.080
C12: C11 1.391, C13 1.391, H28 1.081
C13: C12 1.391, C14 1.390, H29 1.082
C14: C9 1.397, C13 1.390, H30 1.083

Double bond: C6=O7
Aromatic bonds: C9:C10, C9:C14, C10:C11, C11:C12, C12:C13, C13:C14

SMILES: COC[C@@H](CC=O)Cc1ccccc1

| atom | x (Å) | y (Å) | z (Å) |
| --- | --- | --- | --- |
| O1 | -0.119 | -0.350 | -1.989 |
| C2 | 0.069 | 0.313 | -0.967 |
| C3 | -0.491 | -0.066 | 0.313 |
| C4 | -1.234 | -1.195 | 0.400 |
| O5 | -1.496 | -2.010 | -0.605 |
| C6 | -1.856 | -1.678 | 1.685 |
| F7 | -3.203 | -1.611 | 1.577 |
| F8 | -1.484 | -0.894 | 2.717 |
| C9 | 0.906 | 1.573 | -1.056 |
| C10 | 2.270 | 1.408 | -0.431 |
| F11 | 3.016 | 2.496 | -0.639 |
| F12 | 2.924 | 0.364 | -0.944 |
| F13 | 2.197 | 1.222 | 0.892 |
| H14 | -0.316 | 0.529 | 1.192 |
| H15 | -1.060 | -1.612 | -1.398 |
| H16 | -1.580 | -2.709 | 1.902 |
| H17 | 0.414 | 2.399 | -0.544 |
| H18 | 1.045 | 1.820 | -2.104 |

Bonds of each atom but hydrogen, with their lengths:
O1: C2 1.233
C2: O1 1.233, C3 1.448, C9 1.515
C3: C2 1.448, C4 1.354, H14 1.076
C4: C3 1.354, O5 1.320, C6 1.507
O5: C4 1.320, H15 0.989
C6: C4 1.507, F7 1.353, F8 1.348, H16 1.089
F7: C6 1.353
F8: C6 1.348
C9: C2 1.515, C10 1.509, H17 1.089, H18 1.086
C10: C9 1.509, F11 1.335, F12 1.334, F13 1.338
F11: C10 1.335
F12: C10 1.334
F13: C10 1.338

Double bonds: O1=C2, C3=C4

SMILES: O=C(/C=C(\O)C(F)F)CC(F)(F)F

| atom | x (Å) | y (Å) | z (Å) |
| --- | --- | --- | --- |
| C1 | -0.524 | -1.591 | 2.173 |
| N2 | -0.789 | -0.784 | 1.003 |
| C3 | -0.380 | -1.199 | -0.218 |
| O4 | 0.138 | -2.289 | -0.403 |
| C5 | -0.591 | -0.212 | -1.351 |
| C6 | 0.611 | 0.709 | -1.526 |
| C7 | 0.665 | 1.813 | -0.508 |
| O8 | -0.178 | 2.058 | 0.320 |
| O9 | 1.783 | 2.548 | -0.631 |
| H10 | 0.546 | -1.738 | 2.322 |
| H11 | -0.946 | -1.096 | 3.043 |
| H12 | -0.981 | -2.571 | 2.059 |
| H13 | -1.020 | 0.190 | 1.106 |
| H14 | -1.489 | 0.383 | -1.189 |
| H15 | -0.718 | -0.804 | -2.253 |
| H16 | 1.548 | 0.152 | -1.481 |
| H17 | 0.591 | 1.191 | -2.505 |
| H18 | 1.734 | 3.241 | 0.039 |

Bonds of each atom but hydrogen, with their lengths:
C1: N2 1.446, H10 1.090, H11 1.086, H12 1.087
N2: C1 1.446, C3 1.353, H13 1.006
C3: N2 1.353, O4 1.221, C5 1.517
O4: C3 1.221
C5: C3 1.517, C6 1.524, H14 1.089, H15 1.086
C6: C5 1.524, C7 1.503, H16 1.091, H17 1.091
C7: C6 1.503, O8 1.207, O9 1.344
O8: C7 1.207
O9: C7 1.344, H18 0.965

Double bonds: C3=O4, C7=O8

SMILES: CNC(=O)CCC(=O)O

| atom | x (Å) | y (Å) | z (Å) |
| --- | --- | --- | --- |
| C1 | 0.301 | -2.079 | -2.895 |
| C2 | -0.133 | -1.716 | -1.828 |
| C3 | -0.606 | -1.240 | -0.571 |
| C4 | -1.607 | -1.899 | 0.129 |
| C5 | -2.034 | -1.398 | 1.351 |
| C6 | -1.430 | -0.244 | 1.822 |
| N7 | -0.464 | 0.414 | 1.173 |
| C8 | -0.058 | -0.065 | 0.005 |
| N9 | 0.938 | 0.587 | -0.698 |
| C10 | 1.679 | 1.735 | -0.438 |
| C11 | 1.450 | 2.505 | 0.827 |
| O12 | 2.499 | 2.072 | -1.268 |
| H13 | 0.673 | -2.410 | -3.833 |
| H14 | -2.039 | -2.796 | -0.291 |
| H15 | -2.810 | -1.885 | 1.920 |
| H16 | -1.729 | 0.185 | 2.769 |
| H17 | 1.194 | 0.168 | -1.581 |
| H18 | 0.420 | 2.844 | 0.890 |
| H19 | 2.134 | 3.346 | 0.817 |
| H20 | 1.621 | 1.875 | 1.696 |

Bonds of each atom but hydrogen, with their lengths:
C1: C2 1.208, H13 1.062
C2: C1 1.208, C3 1.425
C3: C2 1.425, C4 1.388, C8 1.419
C4: C3 1.388, C5 1.388, H14 1.081
C5: C4 1.388, C6 1.385, H15 1.078
C6: C5 1.385, N7 1.337, H16 1.082
N7: C6 1.337, C8 1.326
C8: C3 1.419, N7 1.326, N9 1.383
N9: C8 1.383, C10 1.391, H17 1.010
C10: N9 1.391, C11 1.499, O12 1.214
C11: C10 1.499, H18 1.086, H19 1.084, H20 1.087
O12: C10 1.214

Double bond: C10=O12
Triple bond: C1#C2
Aromatic bonds: C3:C4, C3:C8, C4:C5, C5:C6, C6:N7, N7:C8

SMILES: C#Cc1cccnc1NC(C)=O